Conformers of CC(C)(C)c1cc2[nH]ccc2cc1B(O)O, calculated (gas phase, atoms numbered as in the SMILES, hydrogens last, ±0.4 kJ/mol):

conformer,shape,energy above the lowest (kJ/mol)
1,C1-C2-C5-C6 16°; C12-C13-B14-O15 -57°; C13-B14-O15-H31 -7°; C13-B14-O16-H32 -175°,0.0
2,C1-C2-C5-C6 11°; C12-C13-B14-O15 98°; C13-B14-O15-H31 0°; C13-B14-O16-H32 -6°,7.8
3,C1-C2-C5-C6 -16°; C12-C13-B14-O15 50°; C13-B14-O15-H31 -172°; C13-B14-O16-H32 178°,18.2